## Reaction thermochemistry, calculated (gas phase, 298.15 K, ±2 kJ/mol)

reaction: type; reaction enthalpy (kJ/mol); Gibbs energy of reaction (kJ/mol)
- COCC=NCCO + methane (C) = CC=NCCO + dimethyl ether (COC): exchange of groups with methane; 12.3; 6.4
- COCC=NCCl + methane (C) = CC=NCCl + dimethyl ether (COC): exchange of groups with methane; 11.2; 4.7
- COCC=NCS(C)=O + methane (C) = CC=NCS(C)=O + dimethyl ether (COC): exchange of groups with methane; 14.8; 6.4
- COCCN=CC(C)=O + methylamine (CN) = CN=C(C)C=NCCOC + water (O): imine formation with methylamine; -13.4; -8.5
- COCCN=C[SiH3] + methane (C) = CCOC + CN=C[SiH3]: exchange of groups with methane; 25.8; 18.6
- COCN=CC(N)=O + chlorine (ClCl) = NC(=O)C=NCOCCl + hydrogen chloride (Cl): chlorination of a saturated carbon; -128.1; -125.4
- COCN=CC1CCC1 + chlorine (ClCl) = COCN=CC1CC(Cl)C1 + hydrogen chloride (Cl): chlorination of a saturated carbon; -133.2; -130.5
- COCN=CCC(C)=O + methanol (CO) = COCN=CCC(C)(O)OC: addition of methanol to the carbonyl group; -41.1; 17.1
- CS(=O)(=O)C=NCF + hydrogen ([H][H]) = CS(=O)(=O)CNCF: hydrogenation of the C=N bond; -128.2; -90.7
- CS(=O)(=O)CN=CCO = CS(=O)(=O)CN=CC=O + hydrogen ([H][H]): loss of hydrogen from the alcohol; 89.9; 53.0
- CS(=O)C=NCS(C)=O + hydrogen ([H][H]) = CS(=O)CNCS(C)=O: hydrogenation of the C=N bond; -107.6; -72.9